**Conformers of C=CO[C@@H](/C=C/N(C)C)COC (computed, gas phase, atoms numbered as in the SMILES, hydrogens last, machine-learned potential, ±0.4 kJ/mol)**

conformer	shape	ΔE (kJ/mol)
1	C1-C2-O3-C4 0°; C2-O3-C4-C5 78°; O3-C4-C5-C6 -129°; C5-C6-N7-C8 8°; O3-C4-C10-O11 172°	0.0
2	C1-C2-O3-C4 -7°; C2-O3-C4-C5 82°; O3-C4-C5-C6 8°; C5-C6-N7-C8 144°; O3-C4-C10-O11 178°	0.2
3	C1-C2-O3-C4 -10°; C2-O3-C4-C5 84°; O3-C4-C5-C6 5°; C5-C6-N7-C8 -10°; O3-C4-C10-O11 71°	0.9
4	C1-C2-O3-C4 2°; C2-O3-C4-C5 157°; O3-C4-C5-C6 -118°; C5-C6-N7-C8 147°; O3-C4-C10-O11 165°	1.3
5	C1-C2-O3-C4 2°; C2-O3-C4-C5 155°; O3-C4-C5-C6 -12°; C5-C6-N7-C8 -145°; O3-C4-C10-O11 170°	3.0